Computed bond lengths and angles (gas phase, atoms numbered as in the SMILES, hydrogens last)

CCCOCC1CC1

bond: length (Å)
C1-C2: 1.521
C2-C3: 1.512
C3-O4: 1.412
O4-C5: 1.412
C5-C6: 1.493
C6-C7: 1.503
C7-C8: 1.504
C8-C6: 1.499

angle: value (degrees)
C1-C2-C3: 112.5
C2-C3-O4: 108.9
C3-O4-C5: 111.8
O4-C5-C6: 109.4
C5-C6-C7: 118.2
C5-C6-C8: 118.5
C7-C6-C8: 60.1
C6-C7-C8: 59.8
C7-C8-C6: 60.1

CCCOC[C@@H]1CO1

bond: length (Å)
C1-C2: 1.521
C2-C3: 1.512
C3-O4: 1.421
O4-C5: 1.407
C5-C6: 1.500
C6-C7: 1.461
C7-O8: 1.428
O8-C6: 1.433

angle: value (degrees)
C1-C2-C3: 112.8
C2-C3-O4: 108.2
C3-O4-C5: 113.1
O4-C5-C6: 113.3
C5-C6-C7: 120.6
C5-C6-O8: 116.5
C7-C6-O8: 59.1
C6-C7-O8: 59.5
C7-O8-C6: 61.4

CCCOCCC

bond: length (Å)
C1-C2: 1.522
C2-C3: 1.512
C3-O4: 1.411
O4-C5: 1.411
C5-C6: 1.512
C6-C7: 1.522

angle: value (degrees)
C1-C2-C3: 112.5
C2-C3-O4: 109.0
C3-O4-C5: 111.9
O4-C5-C6: 109.0
C5-C6-C7: 112.5

CCCOCS

bond: length (Å)
C1-C2: 1.522
C2-C3: 1.510
C3-O4: 1.419
O4-C5: 1.393
C5-S6: 1.822

angle: value (degrees)
C1-C2-C3: 111.4
C2-C3-O4: 108.5
C3-O4-C5: 113.5
O4-C5-S6: 115.1

CCCOCS(C)(=O)=O

bond: length (Å)
C1-C2: 1.521
C2-C3: 1.510
C3-O4: 1.434
O4-C5: 1.388
C5-S6: 1.798
S6-C7: 1.765
S6=O8: 1.435
S6=O9: 1.434

angle: value (degrees)
C1-C2-C3: 113.0
C2-C3-O4: 107.8
C3-O4-C5: 114.2
O4-C5-S6: 112.9
C5-S6-C7: 102.9
C5-S6-O8: 108.6
C5-S6-O9: 106.7
C7-S6-O8: 107.8
C7-S6-O9: 109.1
O8-S6-O9: 120.3

CCCOC[Si](C)(C)C

bond: length (Å)
C1-C2: 1.522
C2-C3: 1.512
C3-O4: 1.413
O4-C5: 1.420
C5-Si6: 1.886
Si6-C7: 1.865
Si6-C8: 1.865
Si6-C9: 1.869

angle: value (degrees)
C1-C2-C3: 112.4
C2-C3-O4: 108.9
C3-O4-C5: 112.4
O4-C5-Si6: 108.2
C5-Si6-C7: 108.5
C5-Si6-C8: 108.6
C5-Si6-C9: 108.2
C7-Si6-C8: 110.3
C7-Si6-C9: 110.5
C8-Si6-C9: 110.7